## Computed tautomers (isolated molecules, 298.15 K, machine-learned potential, ±0.5 kcal/mol)

tautomer A	tautomer B	ΔH (A to B) (kcal/mol)	ΔG (A to B) (kcal/mol)
C=Cc1cccc(C(=O)CCl)c1	C=Cc1cccc(C(O)=CCl)c1	6.4	6.5